# Bonds broken and formed, calculated (isolated molecules, 298.15 K, bond dissociation enthalpies in kcal/mol, from a machine-learned potential, ±0.5 kcal/mol)

CC(C)(C)CNC(=O)OCCl + N → NCl + COC(=O)NCC(C)(C)C: ΔH 30.3 kcal/mol
  broken: Cl-C in CC(C)(C)CNC(=O)OCCl 83.3, N-H in N 107.2
  formed: Cl-N in NCl 61.3, C-H in COC(=O)NCC(C)(C)C 98.9

CC(C)(C)CNC(=O)OCF + S → CC(C)(C)S + CNC(=O)OCF: ΔH 5.9 kcal/mol
  broken: C-C in CC(C)(C)CNC(=O)OCF 82.6, S-H in S 90.9
  formed: C-S in CC(C)(C)S 73.0, C-H in CNC(=O)OCF 94.6

CC(C)(C)CNC(=O)OCO + C → CC(C)(C)C + CNC(=O)OCO: ΔH 5.1 kcal/mol
  broken: C-C in CC(C)(C)CNC(=O)OCO 82.4, C-H in C 104.7
  formed: C-C in CC(C)(C)C 87.6, C-H in CNC(=O)OCO 94.4

CC(C)(C)CNC(=O)OCc1ccccc1 + ClCl → Cl + CC(C)(C)CNC(=O)OCc1cccc(Cl)c1: ΔH -29.1 kcal/mol
  broken: H-C in CC(C)(C)CNC(=O)OCc1ccccc1 112.6, Cl-Cl in ClCl 57.8
  formed: H-Cl in Cl 103.0, C-Cl in CC(C)(C)CNC(=O)OCc1cccc(Cl)c1 96.5

CC(C)(C)COC(=O)NCBr + O → CO + CC(C)COC(=O)NCBr: ΔH 17.3 kcal/mol
  broken: C-C in CC(C)(C)COC(=O)NCBr 88.0, O-H in O 118.6
  formed: C-O in CO 91.8, C-H in CC(C)COC(=O)NCBr 97.5

CC(C)(C)COC(=O)NCC(=O)O + C → CC(C)(C)C + COC(=O)NCC(=O)O: ΔH 5.4 kcal/mol
  broken: C-C in CC(C)(C)COC(=O)NCC(=O)O 87.5, C-H in C 104.7
  formed: C-C in CC(C)(C)C 87.6, C-H in COC(=O)NCC(=O)O 99.2

CC(C)(C)COC(=O)NCCN + CCl → CCCNC(=O)OCC(C)(C)C + NCl: ΔH 19.5 kcal/mol
  broken: C-N in CC(C)(C)COC(=O)NCCN 87.8, C-Cl in CCl 83.6
  formed: C-C in CCCNC(=O)OCC(C)(C)C 90.6, N-Cl in NCl 61.3